# Vibrations (calculated, isolated molecules, harmonic)

## C=CCCSSCOC(C)=O, C7H12O2S2

Vibrational wavenumbers, cm⁻¹: 30, 48, 72, 76, 90, 94, 116, 145, 176, 202, 264, 325, 354, 368, 446, 482, 545, 586, 642, 644, 692, 716, 844, 846, 932, 944, 956, 968, 1018, 1024, 1045, 1066, 1081, 1095, 1209, 1230, 1244, 1290, 1315, 1330, 1348, 1352, 1408, 1460, 1474, 1478, 1479, 1486, 1486, 1695, 1799, 3028, 3062, 3064, 3078, 3090, 3128, 3140, 3143, 3154, 3164, 3180, 3233
Zero-point energy: 115.0 kcal/mol
Entropy at 298.15 K (vibrations below 60 cm^-1 counted as 60): 494.5 J/(mol K)
Rotational constants (GHz): 1.013, 0.695, 0.489

## CC[C@H](C=O)CF, C5H9FO

Vibrational wavenumbers, cm⁻¹: 64, 84, 134, 197, 222, 279, 301, 433, 515, 664, 781, 789, 904, 975, 994, 1026, 1070, 1127, 1143, 1194, 1259, 1283, 1327, 1353, 1380, 1416, 1427, 1446, 1497, 1507, 1511, 1530, 1774, 2918, 3019, 3041, 3044, 3085, 3099, 3119, 3128, 3140
Zero-point energy: 84.6 kcal/mol
Entropy at 298.15 K (vibrations below 60 cm^-1 counted as 60): 372.1 J/(mol K)
Rotational constants (GHz): 2.926, 2.208, 1.528

## FC(F)[C@H](Br)Cc1ccncc1, C8H8BrF2N

Vibrational wavenumbers, cm⁻¹: 27, 53, 73, 83, 161, 176, 215, 303, 351, 363, 384, 504, 531, 580, 669, 679, 714, 757, 817, 872, 885, 936, 950, 981, 1004, 1009, 1083, 1092, 1095, 1113, 1160, 1189, 1239, 1248, 1250, 1287, 1305, 1369, 1381, 1401, 1418, 1447, 1488, 1533, 1613, 1650, 3053, 3108, 3121, 3125, 3169, 3174, 3186, 3197
Zero-point energy: 93.7 kcal/mol
Entropy at 298.15 K (vibrations below 60 cm^-1 counted as 60): 448.9 J/(mol K)
Rotational constants (GHz): 1.082, 0.420, 0.338